# Computed bonds broken and formed (isolated molecules, 298.15 K, bond dissociation enthalpies in kJ/mol, ±2 kJ/mol)

CSC1CC(Cl)OC1=O + ClCl -> Cl + CSC1C(=O)OC(Cl)C1Cl
Broken: H-C in CSC1CC(Cl)OC1=O 413.3, Cl-Cl in ClCl 242.0
Formed: H-Cl in Cl 431.1, C-Cl in CSC1C(=O)OC(Cl)C1Cl 332.5
ΔH = 655.3 - 763.6 = -108.3 kJ/mol